Conformers, computed (gas phase, atoms numbered as in the SMILES, hydrogens last, machine-learned potential, ±0.004 eV):

CN(C)CC(=O)/C=C(\O)Br:

conformer: shape, energy above the lowest (eV)
1: C1-N2-C4-C5 71°; N2-C4-C5-O6 -151°; C4-C5-C7-C8 179°; C7-C8-O9-H20 -1°; hydrogen bond O9-H···O6 1.58 Å, 0.000
2: C1-N2-C4-C5 -175°; N2-C4-C5-O6 -129°; C4-C5-C7-C8 -6°; C7-C8-O9-H20 -17°; hydrogen bond O9-H···N2 1.52 Å, 0.055
3: C1-N2-C4-C5 -66°; N2-C4-C5-O6 0°; C4-C5-C7-C8 -179°; C7-C8-O9-H20 0°; hydrogen bond O9-H···O6 1.60 Å, 0.082
4: C1-N2-C4-C5 -72°; N2-C4-C5-O6 -2°; C4-C5-C7-C8 179°; C7-C8-O9-H20 0°; hydrogen bond O9-H···O6 1.60 Å, 0.093
5: C1-N2-C4-C5 -63°; N2-C4-C5-O6 83°; C4-C5-C7-C8 177°; C7-C8-O9-H20 0°; hydrogen bond O9-H···O6 1.56 Å, 0.105

CN(C)CC(=O)/C=C(/O)C(F)F:

1: C1-N2-C4-C5 68°; N2-C4-C5-O6 -143°; C4-C5-C7-C8 173°; C7-C8-O9-H22 172°; C7-C8-C10-F11 -154°, 0.000
2: C1-N2-C4-C5 -69°; N2-C4-C5-O6 144°; C4-C5-C7-C8 177°; C7-C8-O9-H22 172°; C7-C8-C10-F11 92°, 0.002
3: C1-N2-C4-C5 66°; N2-C4-C5-O6 -1°; C4-C5-C7-C8 175°; C7-C8-O9-H22 172°; C7-C8-C10-F11 -154°, 0.065
4: C1-N2-C4-C5 -167°; N2-C4-C5-O6 -1°; C4-C5-C7-C8 -174°; C7-C8-O9-H22 -172°; C7-C8-C10-F11 -91°, 0.069

CN(C)CC(=O)/C=C(\O)C(N)=O:

1: C1-N2-C4-C5 -70°; N2-C4-C5-O6 150°; C4-C5-C7-C8 -179°; C7-C8-O9-H22 1°; C7-C8-C10-N11 180°; hydrogen bond O9-H···O6 1.65 Å, 0.000
2: C1-N2-C4-C5 -66°; N2-C4-C5-O6 0°; C4-C5-C7-C8 180°; C7-C8-O9-H22 0°; C7-C8-C10-N11 -180°; hydrogen bond O9-H···O6 1.67 Å, 0.059
3: C1-N2-C4-C5 -62°; N2-C4-C5-O6 128°; C4-C5-C7-C8 8°; C7-C8-O9-H22 15°; C7-C8-C10-N11 -178°; hydrogen bond O9-H···N2 1.60 Å, 0.059
4: C1-N2-C4-C5 67°; N2-C4-C5-O6 88°; C4-C5-C7-C8 176°; C7-C8-O9-H22 0°; C7-C8-C10-N11 180°; hydrogen bond O9-H···O6 1.64 Å, 0.090

CN(C)CC(=O)/C=C(\O)CF:

1: C1-N2-C4-C5 -167°; N2-C4-C5-O6 -151°; C4-C5-C7-C8 178°; C7-C8-O9-H21 0°; C7-C8-C10-F11 0°; hydrogen bond O9-H···O6 1.64 Å, 0.000
2: C1-N2-C4-C5 67°; N2-C4-C5-O6 -3°; C4-C5-C7-C8 -179°; C7-C8-O9-H21 0°; C7-C8-C10-F11 0°; hydrogen bond O9-H···O6 1.66 Å, 0.067
3: C1-N2-C4-C5 62°; N2-C4-C5-O6 -128°; C4-C5-C7-C8 -7°; C7-C8-O9-H21 -15°; C7-C8-C10-F11 -4°; hydrogen bond O9-H···N2 1.61 Å, 0.068
4: C1-N2-C4-C5 -166°; N2-C4-C5-O6 1°; C4-C5-C7-C8 -179°; C7-C8-O9-H21 0°; C7-C8-C10-F11 1°; hydrogen bond O9-H···O6 1.66 Å, 0.074

CN(C)CC(=O)/C=C(/O)Cl:

1: C1-N2-C4-C5 -169°; N2-C4-C5-O6 -143°; C4-C5-C7-C8 177°; C7-C8-O9-H20 180°, 0.000
2: C1-N2-C4-C5 -69°; N2-C4-C5-O6 144°; C4-C5-C7-C8 -178°; C7-C8-O9-H20 0°, 0.063
3: C1-N2-C4-C5 -67°; N2-C4-C5-O6 122°; C4-C5-C7-C8 -18°; C7-C8-O9-H20 178°, 0.088

CN(C)CC(=O)/C=C(\O)Cl:

1: C1-N2-C4-C5 -71°; N2-C4-C5-O6 151°; C4-C5-C7-C8 -178°; C7-C8-O9-H20 0°; hydrogen bond O9-H···O6 1.58 Å, 0.000
2: C1-N2-C4-C5 175°; N2-C4-C5-O6 130°; C4-C5-C7-C8 5°; C7-C8-O9-H20 16°; hydrogen bond O9-H···N2 1.53 Å, 0.065
3: C1-N2-C4-C5 66°; N2-C4-C5-O6 0°; C4-C5-C7-C8 -180°; C7-C8-O9-H20 0°; hydrogen bond O9-H···O6 1.60 Å, 0.083
4: C1-N2-C4-C5 -72°; N2-C4-C5-O6 -3°; C4-C5-C7-C8 179°; C7-C8-O9-H20 0°; hydrogen bond O9-H···O6 1.60 Å, 0.093
5: C1-N2-C4-C5 65°; N2-C4-C5-O6 83°; C4-C5-C7-C8 177°; C7-C8-O9-H20 0°; hydrogen bond O9-H···O6 1.56 Å, 0.106